Calculated geometry (isolated molecules, Å, at the energy minimum)

N#Cc1ccc(C2=C[C@@H]3C=CC[C@H]2C3)cc1, C15H13N

Rotational constants (GHz): 1.728, 0.261, 0.247

29
N#Cc1ccc(C2=C[C@@H]3C=CC[C@H]2C3)cc1 C15H13N
H 0.2148 2.2259 0.6053
C 3.9185 -1.4019 -3.2058
H -2.1873 -1.0558 -0.8227
C -1.7619 -0.6396 0.0798
C -1.8834 2.2643 0.9898
C -2.8759 1.3725 0.9158
H -2.0694 3.3051 0.7557
H -0.4121 -2.0334 -1.8492
H 0.6060 0.1546 2.1386
N 4.8073 -1.6036 -3.9209
C 1.5878 -1.7780 -2.5378
C -2.5936 -0.0851 1.2212
H -1.4176 -1.1562 2.7032
H -3.5073 -0.6418 1.4170
H 3.9255 0.2025 -1.0784
C 0.6618 -0.6485 -0.6010
C 2.8185 -1.1491 -2.3228
H 1.4754 -2.4605 -3.3676
C -1.5677 -0.1325 2.3616
H -0.2024 2.4218 2.2929
C 0.5292 -1.5288 -1.6847
H -1.8467 0.4992 3.2043
C 1.9039 -0.0385 -0.3939
H -3.8699 1.6729 0.6119
C -0.4604 -0.3804 0.2989
H 2.0372 0.6396 0.4367
C -0.4775 1.8848 1.3804
C -0.3258 0.3698 1.6161
C 2.9730 -0.2793 -1.2448

O=C1C=CC(=O)C(c2ccc(C(F)(F)F)cc2)=C1, C13H7F3O2

Rotational constants (GHz): 1.181, 0.177, 0.162

25
O=C1C=CC(=O)C(c2ccc(C(F)(F)F)cc2)=C1 C13H7F3O2
H 1.6788 -0.3001 1.3432
H 3.1512 1.4073 0.3528
H 0.1144 2.3891 -2.4997
F 2.3118 3.3675 -2.9567
C -0.9374 -1.1715 1.9926
C -0.3679 0.8245 -1.1130
C 2.1627 1.2459 -0.0513
C -2.4629 -2.8314 0.2156
H -1.8961 -2.3070 3.5779
C -0.8235 -0.9954 0.5111
C 0.0613 0.0557 -0.0284
F 3.8950 2.7489 -1.6315
C -1.5491 -1.7941 -0.2968
C -2.5648 -2.9950 1.6789
C -1.8480 -2.2198 2.5014
C 1.7216 2.0024 -1.1318
C 2.6018 3.0850 -1.6831
C 1.3344 0.2816 0.5030
O -0.3155 -0.4733 2.7725
H -3.2392 -3.7617 2.0336
O -3.1093 -3.5310 -0.5459
H -1.4836 -1.7217 -1.3744
H -1.3601 0.6732 -1.5152
F 2.4693 4.2250 -0.9902
C 0.4552 1.7960 -1.6643

COCCOC(=O)/C=C/S, C6H10O3S

Rotational constants (GHz): 2.578, 0.390, 0.366

20
COCCOC(=O)/C=C/S C6H10O3S
C 0.9553 -0.6265 1.3312
H 1.9971 1.1471 1.8702
H 0.6912 -0.9670 2.3282
H 1.8862 -1.0859 1.0056
C 1.0894 0.8729 1.3165
H 1.2006 1.2317 0.2885
C 0.1699 -1.1508 -0.8187
O -0.0485 1.4364 1.9231
H 0.0299 -1.5137 -3.3897
O -0.1173 -1.0754 0.4922
C -0.9111 -1.7437 -2.9051
O 1.2497 -0.8795 -1.2896
H -3.1061 -2.4500 -3.0875
H 0.0565 3.2116 0.8609
C -1.0063 -1.6071 -1.5783
C -0.0057 2.8434 1.8893
S -2.1494 -2.2619 -4.0040
H -1.9123 -1.8152 -1.0281
H -0.9215 3.2071 2.3450
H 0.8524 3.2263 2.4504

O/N=C/c1nc2c([nH]1)CCCCCC2, C10H15N3O

Rotational constants (GHz): 1.463, 0.367, 0.329

29
O/N=C/c1nc2c([nH]1)CCCCCC2 C10H15N3O
H -2.6522 5.5990 -0.2764
H -0.2828 -2.6980 2.0749
C -0.3826 -0.2636 -1.0499
H -0.8424 -2.0380 -2.1120
H -1.6875 -2.5370 0.0831
H 0.8130 -1.9307 -1.5382
N -0.0569 1.7898 -0.3881
C 0.0129 -2.0173 1.2752
N -1.9560 3.8843 -0.4796
H 1.5702 0.1390 2.0341
H 0.3392 2.6521 -0.0571
C 1.5477 -1.8745 1.2743
C -1.3313 1.6440 -0.8400
C 0.5685 0.5737 -0.5190
H 1.9441 -2.3524 2.1710
C -0.6013 -2.5388 -0.0237
C -0.2261 -1.7260 -1.2696
C 2.0812 -0.4387 1.2591
N -1.5646 0.4093 -1.2419
H 2.4625 -0.2949 -0.8516
H -0.2989 -3.5773 -0.1799
H 2.5136 1.2418 -0.0186
C 1.9657 0.2992 -0.0807
H -0.4373 -1.0529 1.5200
C -2.2962 2.7190 -0.8808
H 3.1389 -0.4595 1.5310
O -3.0270 4.7750 -0.5942
H -3.2906 2.4991 -1.2532
H 1.9761 -2.4258 0.4317

O/N=C\c1nc2c([nH]1)CCCCCC2, C10H15N3O

Rotational constants (GHz): 1.372, 0.431, 0.366

29
O/N=C\c1nc2c([nH]1)CCCCCC2 C10H15N3O
C 3.2638 -1.6275 0.9838
C 2.1584 -0.7493 0.6808
C -2.6368 0.6234 0.3081
N 1.4248 -0.1748 1.6231
C -1.9397 0.7275 1.6682
N 4.0636 -2.2497 0.1980
O 3.7641 -1.9955 -1.1579
C 0.5033 0.5874 0.9586
H -2.9032 -1.0641 -1.0187
H -1.8664 -0.2704 2.1078
C -0.1516 1.0117 -1.5073
H 3.4522 -1.7919 2.0351
H -3.6881 0.4054 0.5001
H -2.0027 0.6105 -2.5204
H 4.4350 -2.5102 -1.6098
C -1.3176 0.0755 -1.8586
H 0.4533 1.1998 -2.3960
C -2.0807 -0.4527 -0.6448
H -2.5756 1.3156 2.3338
H -2.6241 1.6026 -0.1809
H -0.6281 2.3685 1.2135
C -0.5507 1.3747 1.6642
H -0.5442 1.9779 -1.1868
H -0.2198 1.5156 2.6928
H -0.9348 -0.7765 -2.4252
H 2.1635 -0.6956 -1.4148
N 1.7326 -0.3848 -0.5618
C 0.6835 0.4759 -0.4024
H -1.4339 -1.1293 -0.0826

O=P(O)(O)OC(CO)CO, C3H9O6P

Rotational constants (GHz): 1.817, 0.985, 0.885

19
O=P(O)(O)OC(CO)CO C3H9O6P
O 1.8794 1.5250 0.0714
H 2.3930 0.0407 2.8477
O 2.0203 0.7856 2.3696
O 0.0051 0.9127 -1.7349
O 1.8884 -1.0096 0.5608
H -2.0525 0.7533 -1.5281
H 0.1229 -0.0314 -1.9323
H 1.3653 1.4836 -0.7641
O -0.0945 -1.7199 -1.1002
C -1.0721 -1.4124 -0.1221
H -1.2471 2.0235 -0.5946
H -2.0555 0.2084 0.8270
H -2.0396 -1.6695 -0.5540
H 0.7620 -1.7089 -0.6336
H -0.9274 -2.0135 0.7774
C -1.1675 0.9928 -0.9330
O -0.1049 0.4499 1.1978
P 1.4558 0.3294 0.9790
C -1.1311 0.0603 0.2663